## Isomers, calculated (isolated molecules, 298.15 K)

### C10H13NO2 (±0.2 kcal/mol)

isomer	relative enthalpy (kcal/mol)
CC#CCC(=O)O/N=C/C1CCC1	0.0
CC#CCC(=O)O/N=C\C1CCC1	0.5

### C16H14N2 (±0.8 kcal/mol)

isomer	relative enthalpy (kcal/mol)
c1ccc(Cc2cc(-c3ccccc3)n[nH]2)cc1	10.8
c1ccc(Cc2cc(-c3ccccc3)[nH]n2)cc1	11.3
c1cnc(CCc2cccc3ccccc23)nc1	0.0
c1ccc(CNc2cccc3ccncc23)cc1	6.0
c1ccc(Cc2ccc(-c3ccncc3)[nH]2)cc1	7.0
C/N=C(/Cc1ccc(C#N)cc1)c1ccccc1	20.6
C(#C[C@H]1CCc2ccccc2C1)c1ccncn1	40.6
C[C@H](c1cccnc1)c1ccc2ncccc2c1	3.2

### C11H22O (±0.2 kcal/mol)

isomer	relative enthalpy (kcal/mol)
CC(C)(C)[C@H]1CC[C@@H](CCO)C1	0.1
CC(C)(C)[C@H]1CC[C@H](CCO)C1	0.0

### C10H19NO3S2 (±0.3 kcal/mol)

isomer	relative enthalpy (kcal/mol)
CS(=O)(=O)[C@H]1C[C@@H](CO)C[C@H]2NSC[C@H]2C1	1.9
CS(=O)(=O)[C@H]1C[C@H](CO)C[C@H]2NSC[C@@H]2C1	1.3
CS(=O)(=O)[C@H]1C[C@H](CO)C[C@@H]2NSC[C@@H]2C1	2.9
CS(=O)(=O)[C@H]1C[C@H](CO)C[C@@H]2NSC[C@H]2C1	0.0

### C6H9ClO2 (±0.19 kcal/mol)

isomer	relative enthalpy (kcal/mol)
O=C(O)[C@H]1CC[C@@H]1CCl	0.0
O=C(O)[C@H]1CC[C@H]1CCl	1.2

### C15H24N6S (±0.9 kcal/mol)

isomer	relative enthalpy (kcal/mol)
CC(C)c1c(C(C)(C)CCN)cnnc1N(C)c1csnn1	0.0
c1nnnn1C[C@H]1CC[C@H]2CC[C@@]2(/N=N/[C@@H]2CCCSC2)C1	9.0